# Calculated proton affinities (gas phase, 298.15 K, machine-learned potential, ±0.5 kcal/mol)

## CC(C)c1ccnc(C#N)n1

ion formed,atom,proton affinity (kcal/mol)
CC(C)c1ccnc(C#N)[nH+]1,N,206.3
CC(C)c1cc[nH+]c(C#N)n1,N,206.1
CC(C)c1ccnc(C#[NH+])n1,N,191.3

## CC(C)c1ccnc(C(=O)O)n1

ion formed,atom,proton affinity (kcal/mol)
CC(C)c1ccnc(C(=O)O)[nH+]1,N,218.4
CC(C)c1cc[nH+]c(C(=O)O)n1,N,218.0
CC(C)c1ccnc(C(O)=[OH+])n1,O,206.6

## CC(C)c1ccnc(C(C)(C)C)n1

ion formed,atom,proton affinity (kcal/mol)
CC(C)c1ccnc(C(C)(C)C)[nH+]1,N,227.4
CC(C)c1cc[nH+]c(C(C)(C)C)n1,N,227.2

## CC(C)c1ccnc(F)n1

ion formed,atom,proton affinity (kcal/mol)
CC(C)c1cc[nH+]c(F)n1,N,210.3
CC(C)c1ccnc(F)[nH+]1,N,210.1

## CC(C)c1ccnc(N)n1

ion formed,atom,proton affinity (kcal/mol)
CC(C)c1ccnc(N)[nH+]1,N,224.3
CC(C)c1cc[nH+]c(N)n1,N,224.3
CC(C)c1ccnc([NH3+])n1,N,207.5

## CC(C)c1ccnc(O)n1

ion formed,atom,proton affinity (kcal/mol)
CC(C)c1ccnc(O)[nH+]1,N,220.8
CC(C)c1cc[nH+]c(O)n1,N,220.6
CC(C)c1ccnc([OH2+])n1,O,179.3